**Proton affinities, calculated (gas phase, 298.15 K, from a machine-learned potential, ±0.02 eV)**

**O=C(CC=NO)Nc1cnco1**

ion formed: atom, proton affinity (eV)
- O=C(CC=NO)Nc1c[nH+]co1: N, 9.450
- ON=CCC(=[OH+])Nc1cnco1: O, 9.054
- O=C(CC=[NH+]O)Nc1cnco1: N, 9.007

**Clc1ccc(C2OC2C2CO2)cc1**

- Clc1ccc(C2OC2C2C[OH+]2)cc1: O, 8.357

**C=Cc1ccc(SC)c(C=CC2(C(F)(F)F)SCCS2)c1**

- C=Cc1ccc([SH+]C)c(C=CC2(C(F)(F)F)SCCS2)c1: S, 8.900
- C=Cc1ccc(SC)c(C=CC2(C(F)(F)F)SCC[SH+]2)c1: S, 8.644

**O=C(O)c1cccc(C2CC2)c1**

- OC(=[OH+])c1cccc(C2CC2)c1: O, 8.674